Reaction enthalpies from bond strengths (calculated, isolated molecules, 298.15 K, bond dissociation enthalpies in kcal/mol, machine-learned potential, ±0.5 kcal/mol)

O=CCC=C[SiH3] + BrBr (bromine) -> O=CBr + [SiH3]C=CCBr: ΔH -9.5 kcal/mol
  broken: C-C in O=CCC=C[SiH3] 67.7, Br-Br in BrBr (bromine) 46.0
  formed: C-Br in O=CBr 67.7, C-Br in [SiH3]C=CCBr 55.5